Effects of one substituent (calculated, isolated molecules, 298.15 K, machine-learned potential, ±0.02 eV):

**Bond dissociation enthalpy**

substituent: molecule; product; bond dissociation enthalpy (eV)
- dimethylamino: CN(C)CCCOP(=O)(O)O; CN(C)CC[CH]OP(=O)(O)O + [H]; 4.209
- acetyl: CC(=O)CCCOP(=O)(O)O; CC(=O)CC[CH]OP(=O)(O)O + [H]; 4.223
- benzyl: O=P(O)(O)OCCCCc1ccccc1; O=P(O)(O)O[CH]CCCc1ccccc1 + [H]; 4.238
- ethynyl: C#CCCCOP(=O)(O)O; C#CCC[CH]OP(=O)(O)O + [H]; 4.254
- H: CCCOP(=O)(O)O; CC[CH]OP(=O)(O)O + [H]; 4.283
- fluoro: O=P(O)(O)OCCCF; O=P(O)(O)O[CH]CCF + [H]; 4.312
- carboxy: O=C(O)CCCOP(=O)(O)O; O=C(O)CC[CH]OP(=O)(O)O + [H]; 4.325

**Deprotonation enthalpy**

substituent: molecule; product; deprotonation enthalpy (eV)
- nitro: CC(=O)NCOC(=O)NC[N+](=O)[O-]; CC(=O)NCOC(=O)N[CH-][N+](=O)[O-]; 14.944
- formyl: CC(=O)NCOC(=O)NCC=O; CC(=O)NCOC(=O)N[CH-]C=O; 15.007
- acetyl: CC(=O)CNC(=O)OCNC(C)=O; CC(=O)[CH-]NC(=O)OCNC(C)=O; 15.164
- methoxycarbonyl: COC(=O)CNC(=O)OCNC(C)=O; COC(=O)[CH-]NC(=O)OCNC(C)=O; 15.312
- carboxy: CC(=O)NCOC(=O)NCC(=O)O; CC(=O)NCOC(=O)N[CH-]C(=O)O; 15.328
- methylsulfonyl: CC(=O)NCOC(=O)NCS(C)(=O)=O; CC(=O)NCOC(=O)N[CH-]S(C)(=O)=O; 15.374
- carbamoyl: CC(=O)NCOC(=O)NCC(N)=O; CC(=O)NCOC(=O)N[CH-]C(N)=O; 15.452
- cyano: CC(=O)NCOC(=O)NCC#N; CC(=O)NCOC(=O)N[CH-]C#N; 15.569

**Proton affinity**

substituent: molecule; product; proton affinity (eV)
- trifluoromethyl: O=CCC(=O)OCC(F)(F)F; O=CCC(=[OH+])OCC(F)(F)F; 8.492
- carbamoyl: NC(=O)COC(=O)CC=O; NC(=O)COC(=[OH+])CC=O; 8.849
- hydroxymethyl: O=CCC(=O)OCCO; O=CCC(=[OH+])OCCO; 8.902
- isopropyl: CC(C)COC(=O)CC=O; CC(C)COC(=[OH+])CC=O; 8.964
- tert-butyl: CC(C)(C)COC(=O)CC=O; CC(C)(C)COC(=[OH+])CC=O; 8.989
- cyclopropyl: O=CCC(=O)OCC1CC1; O=CCC(=[OH+])OCC1CC1; 8.992
- phenyl: O=CCC(=O)OCc1ccccc1; O=CCC(=[OH+])OCc1ccccc1; 9.007
- benzyl: O=CCC(=O)OCCc1ccccc1; O=CCC(=[OH+])OCCc1ccccc1; 9.072